**Deprotonation enthalpies of CC(=O)CC=CO[Si](C)(C)C, computed (gas phase, 298.15 K, ±2 kJ/mol)**

ion formed: atom, deprotonation enthalpy (kJ/mol)
- CC(=O)[CH-]C=CO[Si](C)(C)C: C, 1485
- [CH2-]C(=O)CC=CO[Si](C)(C)C: C, 1524